A distorted molecule, computed positions (Å) and forces (kcal/mol/Å, ±0.2). Atoms in the order of the SMILES, hydrogens last

## COc1cccc(CC(C)C)c1

Energy above the relaxed shape: 11.4 kcal/mol

Positions:
C1 -1.092 -4.217 1.263
O2 -0.385 -2.963 1.436
C3 -0.313 -2.174 0.342
C4 -0.775 -2.436 -0.900
C5 -0.619 -1.566 -1.940
C6 0.040 -0.378 -1.738
C7 0.586 -0.036 -0.449
C8 1.271 1.220 -0.231
C9 0.338 2.431 -0.213
C10 1.141 3.698 -0.132
C11 -0.643 2.321 0.972
C12 0.367 -0.974 0.550
H13 -0.526 -4.842 0.496
H14 -2.088 -4.045 0.946
H15 -1.051 -4.713 2.224
H16 -1.364 -3.355 -1.057
H17 -0.992 -1.774 -2.887
H18 0.194 0.337 -2.510
H19 2.043 1.418 -1.030
H20 1.858 1.169 0.695
H21 -0.216 2.459 -1.126
H22 1.817 3.827 -0.956
H23 0.448 4.594 -0.035
H24 1.731 3.776 0.814
H25 -1.290 3.168 0.975
H26 -0.113 2.350 1.938
H27 -1.248 1.414 0.958
H28 0.783 -0.780 1.546

Forces:
C1 56.7 -1.7 -15.1
O2 -18.8 -26.7 2.8
C3 23.6 24.5 21.7
C4 -44.0 -64.1 -6.7
C5 20.1 36.2 10.6
C6 20.1 16.2 35.0
C7 -38.6 -59.6 -34.7
C8 39.4 32.4 -12.0
C9 3.0 -10.3 34.3
C10 -15.1 40.3 40.5
C11 15.9 -5.5 1.2
C12 20.5 20.2 19.5
H13 -19.6 15.1 20.9
H14 -23.3 2.4 -6.4
H15 -1.7 0.8 1.2
H16 11.2 11.6 -1.7
H17 -15.0 -11.4 -32.4
H18 -0.7 6.7 -17.0
H19 -16.3 -8.8 12.3
H20 -5.4 3.8 0.8
H21 -11.9 -3.8 -16.4
H22 5.2 2.9 -10.7
H23 17.8 -21.8 -12.1
H24 -5.7 -9.5 -15.4
H25 -15.4 14.7 -1.1
H26 1.2 -2.5 -8.2
H27 2.3 1.2 -3.6
H28 -5.8 -3.3 -7.4